# Enthalpies of homolysis (calculated, gas phase, 298.15 K, machine-learned potential, ±0.6 kcal/mol)

## CC(=O)CC(=O)OC(C)C[N+](=O)[O-]

{"bond": "C-N", "radicals_formed": "[CH2]C(C)OC(=O)CC(C)=O + O=[N+][O-]", "enthalpy_of_homolysis_kcal_per_mol": 61.4}
{"bond": "C-C", "radicals_formed": "C[C]=O + [CH2]C(=O)OC(C)C[N+](=O)[O-]", "enthalpy_of_homolysis_kcal_per_mol": 78.3}
{"bond": "C-C", "radicals_formed": "[CH3] + CC(C[N+](=O)[O-])OC(=O)C[C]=O", "enthalpy_of_homolysis_kcal_per_mol": 85.3}
{"bond": "C-C", "radicals_formed": "[CH2]C(C)=O + CC(C[N+](=O)[O-])O[C]=O", "enthalpy_of_homolysis_kcal_per_mol": 87.2}
{"bond": "C-C", "radicals_formed": "C[CH]OC(=O)CC(C)=O + [CH2][N+](=O)[O-]", "enthalpy_of_homolysis_kcal_per_mol": 89.1}
{"bond": "C-O", "radicals_formed": "CC(=O)CC([O])=O + C[CH]C[N+](=O)[O-]", "enthalpy_of_homolysis_kcal_per_mol": 90.2}
{"bond": "C-C", "radicals_formed": "CC(=O)CC(=O)O[CH]C[N+](=O)[O-] + [CH3]", "enthalpy_of_homolysis_kcal_per_mol": 90.5}
{"bond": "C-H", "radicals_formed": "CC(=O)[CH]C(=O)OC(C)C[N+](=O)[O-] + [H]", "enthalpy_of_homolysis_kcal_per_mol": 92.8}
{"bond": "C-H", "radicals_formed": "[CH2]C(=O)CC(=O)OC(C)C[N+](=O)[O-] + [H]", "enthalpy_of_homolysis_kcal_per_mol": 96.5}
{"bond": "C-H", "radicals_formed": "CC(=O)CC(=O)OC(C)[CH][N+](=O)[O-] + [H]", "enthalpy_of_homolysis_kcal_per_mol": 97.9}
{"bond": "C-H", "radicals_formed": "C[C](C[N+](=O)[O-])OC(=O)CC(C)=O + [H]", "enthalpy_of_homolysis_kcal_per_mol": 98.1}
{"bond": "C-O", "radicals_formed": "CC(=O)C[C]=O + CC([O])C[N+](=O)[O-]", "enthalpy_of_homolysis_kcal_per_mol": 101.2}
{"bond": "C-H", "radicals_formed": "[CH2]C(C[N+](=O)[O-])OC(=O)CC(C)=O + [H]", "enthalpy_of_homolysis_kcal_per_mol": 103.0}

## CC(=O)CCC(=O)OC(C)Cc1cccs1

{"bond": "C-C", "radicals_formed": "C[CH]OC(=O)CCC(C)=O + [CH2]c1cccs1", "enthalpy_of_homolysis_kcal_per_mol": 75.8}
{"bond": "C-C", "radicals_formed": "[CH2]C(C)=O + [CH2]C(=O)OC(C)Cc1cccs1", "enthalpy_of_homolysis_kcal_per_mol": 83.2}
{"bond": "C-C", "radicals_formed": "C[C]=O + [CH2]CC(=O)OC(C)Cc1cccs1", "enthalpy_of_homolysis_kcal_per_mol": 85.9}
{"bond": "C-C", "radicals_formed": "[CH3] + CC(Cc1cccs1)OC(=O)CC[C]=O", "enthalpy_of_homolysis_kcal_per_mol": 86.3}
{"bond": "C-H", "radicals_formed": "CC(=O)CCC(=O)OC(C)[CH]c1cccs1 + [H]", "enthalpy_of_homolysis_kcal_per_mol": 88.3}
{"bond": "C-C", "radicals_formed": "CC(=O)CCC(=O)O[CH]Cc1cccs1 + [CH3]", "enthalpy_of_homolysis_kcal_per_mol": 91.7}
{"bond": "C-O", "radicals_formed": "CC(=O)CCC([O])=O + C[CH]Cc1cccs1", "enthalpy_of_homolysis_kcal_per_mol": 92.9}
{"bond": "C-H", "radicals_formed": "CC(=O)[CH]CC(=O)OC(C)Cc1cccs1 + [H]", "enthalpy_of_homolysis_kcal_per_mol": 93.8}
{"bond": "C-C", "radicals_formed": "[CH2]CC(C)=O + CC(Cc1cccs1)O[C]=O", "enthalpy_of_homolysis_kcal_per_mol": 95.7}
{"bond": "C-H", "radicals_formed": "CC(=O)C[CH]C(=O)OC(C)Cc1cccs1 + [H]", "enthalpy_of_homolysis_kcal_per_mol": 96.2}
{"bond": "C-H", "radicals_formed": "[CH2]C(=O)CCC(=O)OC(C)Cc1cccs1 + [H]", "enthalpy_of_homolysis_kcal_per_mol": 96.6}
{"bond": "C-H", "radicals_formed": "C[C](Cc1cccs1)OC(=O)CCC(C)=O + [H]", "enthalpy_of_homolysis_kcal_per_mol": 100.1}
{"bond": "C-H", "radicals_formed": "[CH2]C(Cc1cccs1)OC(=O)CCC(C)=O + [H]", "enthalpy_of_homolysis_kcal_per_mol": 103.0}
{"bond": "C-O", "radicals_formed": "CC(=O)CC[C]=O + CC([O])Cc1cccs1", "enthalpy_of_homolysis_kcal_per_mol": 103.0}
{"bond": "C-C", "radicals_formed": "[CH2]C(C)OC(=O)CCC(C)=O + [c]1cccs1", "enthalpy_of_homolysis_kcal_per_mol": 110.1}
{"bond": "C-H", "radicals_formed": "CC(=O)CCC(=O)OC(C)Cc1[c]ccs1 + [H]", "enthalpy_of_homolysis_kcal_per_mol": 115.6}
{"bond": "C-H", "radicals_formed": "CC(=O)CCC(=O)OC(C)Cc1c[c]cs1 + [H]", "enthalpy_of_homolysis_kcal_per_mol": 115.8}
{"bond": "C-H", "radicals_formed": "CC(=O)CCC(=O)OC(C)Cc1cc[c]s1 + [H]", "enthalpy_of_homolysis_kcal_per_mol": 117.3}

## CC(=O)NCC(=O)OC(C)C

{"bond": "C-H", "radicals_formed": "CC(=O)N[CH]C(=O)OC(C)C + [H]", "enthalpy_of_homolysis_kcal_per_mol": 84.4}
{"bond": "C-C", "radicals_formed": "[CH2]NC(C)=O + CC(C)O[C]=O", "enthalpy_of_homolysis_kcal_per_mol": 87.0}
{"bond": "C-C", "radicals_formed": "[CH3] + CC(C)OC(=O)CN[C]=O", "enthalpy_of_homolysis_kcal_per_mol": 89.1}
{"bond": "C-C", "radicals_formed": "C[CH]OC(=O)CNC(C)=O + [CH3]", "enthalpy_of_homolysis_kcal_per_mol": 90.2}
{"bond": "C-N", "radicals_formed": "CC([NH])=O + [CH2]C(=O)OC(C)C", "enthalpy_of_homolysis_kcal_per_mol": 92.5}
{"bond": "C-O", "radicals_formed": "CC(=O)NCC([O])=O + C[CH]C", "enthalpy_of_homolysis_kcal_per_mol": 93.4}
{"bond": "C-N", "radicals_formed": "C[C]=O + CC(C)OC(=O)C[NH]", "enthalpy_of_homolysis_kcal_per_mol": 96.9}
{"bond": "C-H", "radicals_formed": "[CH2]C(=O)NCC(=O)OC(C)C + [H]", "enthalpy_of_homolysis_kcal_per_mol": 98.5}
{"bond": "C-H", "radicals_formed": "C[C](C)OC(=O)CNC(C)=O + [H]", "enthalpy_of_homolysis_kcal_per_mol": 99.6}
{"bond": "C-H", "radicals_formed": "[CH2]C(C)OC(=O)CNC(C)=O + [H]", "enthalpy_of_homolysis_kcal_per_mol": 103.2}
{"bond": "C-O", "radicals_formed": "CC(=O)NC[C]=O + CC(C)[O]", "enthalpy_of_homolysis_kcal_per_mol": 103.3}
{"bond": "N-H", "radicals_formed": "CC(=O)[N]CC(=O)OC(C)C + [H]", "enthalpy_of_homolysis_kcal_per_mol": 108.6}